## Conformers (calculated, gas phase, atoms numbered as in the SMILES, hydrogens last, machine-learned potential, ±0.4 kJ/mol)

### NC(=O)COc1cccc(Cl)c1

conformer	shape	ΔE (kJ/mol)
1	H13-N1-C2-O3 175°; N1-C2-C4-O5 24°; C2-C4-O5-C6 76°; C4-O5-C6-C7 -6°	0.00
2	H13-N1-C2-O3 -179°; N1-C2-C4-O5 -1°; C2-C4-O5-C6 180°; C4-O5-C6-C7 -1°	0.18
3	H13-N1-C2-O3 -1°; N1-C2-C4-O5 -1°; C2-C4-O5-C6 179°; C4-O5-C6-C7 -178°	0.30
4	H13-N1-C2-O3 4°; N1-C2-C4-O5 22°; C2-C4-O5-C6 77°; C4-O5-C6-C7 174°	0.72
5	H13-N1-C2-O3 -179°; N1-C2-C4-O5 -1°; C2-C4-O5-C6 -179°; C4-O5-C6-C7 -82°	10.83

### NC(=O)c1cccc(OCBr)c1

conformer	shape	ΔE (kJ/mol)
1	H13-N1-C2-O3 -10°; N1-C2-C4-C5 -158°; C7-C8-O9-C10 -174°; C8-O9-C10-Br11 -77°	0.00
2	H13-N1-C2-O3 -159°; N1-C2-C4-C5 20°; C7-C8-O9-C10 176°; C8-O9-C10-Br11 78°	0.15
3	H13-N1-C2-O3 -9°; N1-C2-C4-C5 -159°; C7-C8-O9-C10 -7°; C8-O9-C10-Br11 79°	2.21
4	H13-N1-C2-O3 161°; N1-C2-C4-C5 -20°; C7-C8-O9-C10 -7°; C8-O9-C10-Br11 79°	2.36
5	H13-N1-C2-O3 160°; N1-C2-C4-C5 163°; C7-C8-O9-C10 -170°; C8-O9-C10-Br11 -80°	3.73

### NC(=O)c1cccc(OCC(=O)O)c1

conformer	shape	ΔE (kJ/mol)
1	H15-N1-C2-O3 -9°; N1-C2-C4-C5 17°; C7-C8-O9-C10 177°; C8-O9-C10-C11 -73°; O9-C10-C11-O12 -6°	0.00
2	H15-N1-C2-O3 -9°; N1-C2-C4-C5 19°; C7-C8-O9-C10 -180°; C8-O9-C10-C11 -72°; O9-C10-C11-O12 168°	2.31
3	H15-N1-C2-O3 160°; N1-C2-C4-C5 -19°; C7-C8-O9-C10 -179°; C8-O9-C10-C11 179°; O9-C10-C11-O12 179°	2.74
4	H15-N1-C2-O3 -9°; N1-C2-C4-C5 -163°; C7-C8-O9-C10 2°; C8-O9-C10-C11 -76°; O9-C10-C11-O12 -3°	4.22
5	H15-N1-C2-O3 -9°; N1-C2-C4-C5 20°; C7-C8-O9-C10 1°; C8-O9-C10-C11 179°; O9-C10-C11-O12 179°	4.95